**Proton affinities of CC1(C(=O)Nc2ccc3cccnc3c2)CCCC1O, computed (isolated molecules, 298.15 K, from a machine-learned potential, ±3 kJ/mol)**

ion formed: atom; proton affinity (kJ/mol)
- CC1(C(=O)Nc2ccc3ccc[nH+]c3c2)CCCC1O: N; 995
- CC1(C(=[OH+])Nc2ccc3cccnc3c2)CCCC1O: O; 937